# Computed acidities of O=C(NCC(c1nsc(B(O)O)n1)[N+](=O)[O-])NC(=O)c1nnns1 (gas phase, 298.15 K, ±0.8 kcal/mol)

{"ion_formed": "O=C([N-]C(=O)c1nnns1)NCC(c1nsc(B(O)O)n1)[N+](=O)[O-]", "atom": "N", "deprotonation_enthalpy_kcal_per_mol": 322.6}
{"ion_formed": "O=C(NCC(c1nsc(B([O-])O)n1)[N+](=O)[O-])NC(=O)c1nnns1", "atom": "O", "deprotonation_enthalpy_kcal_per_mol": 328.5}
{"ion_formed": "O=C([N-]CC(c1nsc(B(O)O)n1)[N+](=O)[O-])NC(=O)c1nnns1", "atom": "N", "deprotonation_enthalpy_kcal_per_mol": 338.3}